## Conformers (computed, gas phase, atoms numbered as in the SMILES, hydrogens last, ±0.1 kcal/mol)

### COc1c([C@@](C)(F)[N@@]2C[C@]2(C)OC(F)(F)F)ccnc1C(=O)O

conformer  shape                                                                                                                                 energy above the lowest (kcal/mol)
1          C1-O2-C3-C4 114°; C3-C4-C5-C6 61°; C4-C5-N8-C9 -156°; C9-C10-O12-C13 -161°; C10-O12-C13-F14 38°; hydrogen bond O23-H···N19 1.90 Å     0.00
2          C1-O2-C3-C4 113°; C3-C4-C5-C6 64°; C4-C5-N8-C9 -149°; C9-C10-O12-C13 52°; C10-O12-C13-F14 -79°; hydrogen bond O23-H···N19 1.91 Å      0.55
3          C1-O2-C3-C4 -133°; C3-C4-C5-C6 62°; C4-C5-N8-C9 -148°; C9-C10-O12-C13 -120°; C10-O12-C13-F14 -156°; hydrogen bond O23-H···N19 1.90 Å  2.58
4          C1-O2-C3-C4 97°; C3-C4-C5-C6 -122°; C4-C5-N8-C9 -149°; C9-C10-O12-C13 -126°; C10-O12-C13-F14 -161°; hydrogen bond O23-H···N19 1.91 Å  3.73

### COc1c([C@@](C)(F)[N@]2C[C@@]2(C)OC(F)(F)F)ccnc1C(=O)O

conformer  shape                                                                                                                               energy above the lowest (kcal/mol)
1          C1-O2-C3-C4 -132°; C3-C4-C5-C6 64°; C4-C5-N8-C9 -84°; C9-C10-O12-C13 153°; C10-O12-C13-F14 -160°; hydrogen bond O23-H···N19 1.90 Å  0.00
2          C1-O2-C3-C4 -132°; C3-C4-C5-C6 62°; C4-C5-N8-C9 -84°; C9-C10-O12-C13 -87°; C10-O12-C13-F14 162°; hydrogen bond O23-H···N19 1.90 Å   1.13
3          C1-O2-C3-C4 99°; C3-C4-C5-C6 60°; C4-C5-N8-C9 -81°; C9-C10-O12-C13 127°; C10-O12-C13-F14 -82°                                       1.55
4          C1-O2-C3-C4 113°; C3-C4-C5-C6 64°; C4-C5-N8-C9 -85°; C9-C10-O12-C13 153°; C10-O12-C13-F14 -161°                                     2.04
5          C1-O2-C3-C4 -121°; C3-C4-C5-C6 24°; C4-C5-N8-C9 138°; C9-C10-O12-C13 129°; C10-O12-C13-F14 165°; hydrogen bond O23-H···N19 1.90 Å   4.18